Computed geometry (gas phase, Å, at the energy minimum)

**COC(=O)c1cc(F)cc(CN)c1, C9H10FNO2**

Rotational constants (GHz): 1.303, 0.463, 0.346

23
C9H10FNO2
C 0.262 3.640 2.514
O 0.677 2.611 1.610
C -0.293 1.746 1.279
O -1.421 1.821 1.700
C 0.181 0.695 0.339
C 1.504 0.646 -0.093
C 1.860 -0.372 -0.957
F 3.133 -0.437 -1.379
C 0.965 -1.326 -1.404
C -0.358 -1.266 -0.967
C -1.370 -2.268 -1.463
N -0.765 -3.583 -1.656
C -0.741 -0.256 -0.092
H -0.079 3.205 3.450
H 1.139 4.257 2.674
H -0.546 4.222 2.078
H 2.234 1.369 0.235
H 1.289 -2.110 -2.071
H -1.745 -1.937 -2.434
H -2.222 -2.265 -0.776
H -0.525 -3.991 -0.762
H -1.422 -4.208 -2.099
H -1.757 -0.192 0.272

**COC(=O)c1cc(F)ccc1F, C8H6F2O2**

Rotational constants (GHz): 1.745, 0.634, 0.466

18
C8H6F2O2
C 1.803 -2.031 2.161
O 1.416 -0.978 1.269
C 0.171 -1.086 0.807
O -0.577 -1.986 1.100
C -0.223 0.018 -0.117
C -1.525 -0.042 -0.621
C -1.975 0.939 -1.476
F -3.227 0.867 -1.952
C -1.175 2.002 -1.862
C 0.119 2.071 -1.367
C 0.581 1.087 -0.506
F 1.836 1.208 -0.066
H 1.738 -2.992 1.658
H 1.156 -2.040 3.034
H 2.826 -1.809 2.440
H -2.163 -0.863 -0.330
H -1.562 2.753 -2.533
H 0.781 2.879 -1.638